## Computed enthalpies of homolysis (gas phase, 298.15 K, some bonds left out, machine-learned potential, ±0.02 eV)

### CC1(NO)CCS1

| bond | radicals formed | enthalpy of homolysis (eV) |
| --- | --- | --- |
| C-H | [CH2]C1(NO)CCS1 + [H] | 4.363 |
| C-H | CC1(NO)[CH]CS1 + [H] | 4.359 |
| C-H | CC1(NO)C[CH]S1 + [H] | 4.088 |
| C-C | [CH3] + ON[C]1CCS1 | 3.690 |
| N-H | CC1([N]O)CCS1 + [H] | 3.606 |
| O-H | CC1(N[O])CCS1 + [H] | 3.335 |
| C-N | C[C]1CCS1 + [NH]O | 2.977 |
| N-O | CC1([NH])CCS1 + [OH] | 2.732 |

### CC1(NO)CS1

| bond | radicals formed | enthalpy of homolysis (eV) |
| --- | --- | --- |
| C-H | CC1(NO)[CH]S1 + [H] | 4.307 |
| C-C | [CH3] + ON[C]1CS1 | 4.037 |
| N-H | CC1([N]O)CS1 + [H] | 3.556 |
| O-H | CC1(N[O])CS1 + [H] | 3.346 |
| C-N | C[C]1CS1 + [NH]O | 3.213 |

### CC1(O)CCCC(NO)CCC1

| bond | radicals formed | enthalpy of homolysis (eV) |
| --- | --- | --- |
| O-H | CC1([O])CCCC(NO)CCC1 + [H] | 4.602 |
| C-H | [CH2]C1(O)CCCC(NO)CCC1 + [H] | 4.451 |
| C-H | CC1(O)[CH]CCC(NO)CCC1 + [H] | 4.172 |
| C-H | CC1(O)C[CH]CC(NO)CCC1 + [H] | 4.166 |
| C-H | CC1(O)CC[CH]C(NO)CCC1 + [H] | 4.120 |
| C-O | C[C]1CCCC(NO)CCC1 + [OH] | 4.049 |
| C-H | CC1(O)CCC[C](NO)CCC1 + [H] | 3.938 |
| C-C | [CH3] + ONC1CCC[C](O)CCC1 | 3.634 |
| N-H | CC1(O)CCCC([N]O)CCC1 + [H] | 3.529 |
| O-H | CC1(O)CCCC(N[O])CCC1 + [H] | 3.242 |
| C-N | CC1(O)CCC[CH]CCC1 + [NH]O | 2.954 |
| N-O | CC1(O)CCCC([NH])CCC1 + [OH] | 2.777 |

### CC1(O)CCOC(Br)N1

| bond | radicals formed | enthalpy of homolysis (eV) |
| --- | --- | --- |
| O-H | CC1([O])CCOC(Br)N1 + [H] | 4.795 |
| C-H | CC1(O)[CH]COC(Br)N1 + [H] | 4.405 |
| C-H | CC1(O)C[CH]OC(Br)N1 + [H] | 4.285 |
| C-H | CC1(O)CCO[C](Br)N1 + [H] | 4.240 |
| C-O | C[C]1CCOC(Br)N1 + [OH] | 4.168 |
| C-C | [CH3] + O[C]1CCOC(Br)N1 | 3.876 |
| C-Br | CC1(O)CCO[CH]N1 + [Br] | 3.096 |

### CC1(OC(C(=O)n2ncnn2)C(C)(C)C)CCCCNC1

| bond | radicals formed | enthalpy of homolysis (eV) |
| --- | --- | --- |
| C-H | CC1(OC(C(=O)n2n[c]nn2)C(C)(C)C)CCCCNC1 + [H] | 5.253 |
| C-H | [CH2]C1(OC(C(=O)n2ncnn2)C(C)(C)C)CCCCNC1 + [H] | 4.426 |
| C-H | [CH2]C(C)(C)C(OC1(C)CCCCNC1)C(=O)n1ncnn1 + [H] | 4.408 |
| C-H | CC1(OC(C(=O)n2ncnn2)C(C)(C)C)C[CH]CCNC1 + [H] | 4.277 |
| C-H | CC1(OC(C(=O)n2ncnn2)C(C)(C)C)CC[CH]CNC1 + [H] | 4.217 |
| C-H | CC1(OC(C(=O)n2ncnn2)C(C)(C)C)[CH]CCCNC1 + [H] | 4.130 |
| C-N | CC1(OC([C]=O)C(C)(C)C)CCCCNC1 + C1=N[N]N=N1 | 4.117 |
| N-H | CC1(OC(C(=O)n2ncnn2)C(C)(C)C)CCCC[N]C1 + [H] | 4.009 |
| C-H | CC1(OC(C(=O)n2ncnn2)C(C)(C)C)CCC[CH]NC1 + [H] | 3.939 |
| C-H | CC1(O[C](C(=O)n2ncnn2)C(C)(C)C)CCCCNC1 + [H] | 3.898 |
| C-O | C[C]1CCCCNC1 + CC(C)(C)C([O])C(=O)n1ncnn1 | 3.764 |
| C-C | CC(C)(C)[CH]OC1(C)CCCCNC1 + O=[C]n1ncnn1 | 3.743 |
| C-C | C[C](C)C(OC1(C)CCCCNC1)C(=O)n1ncnn1 + [CH3] | 3.713 |
| C-C | [CH3] + CC(C)(C)C(O[C]1CCCCNC1)C(=O)n1ncnn1 | 3.708 |
| C-H | CC1(OC(C(=O)n2ncnn2)C(C)(C)C)[CH]NCCCC1 + [H] | 3.669 |
| C-O | CC1([O])CCCCNC1 + CC(C)(C)[CH]C(=O)n1ncnn1 | 3.315 |
| C-C | CC1(O[CH]C(=O)n2ncnn2)CCCCNC1 + C[C](C)C | 3.083 |

### CC1(OC(F)(F)F)CC1

| bond | radicals formed | enthalpy of homolysis (eV) |
| --- | --- | --- |
| C-F | CC1(O[C](F)F)CC1 + [F] | 5.519 |
| C-H | CC1(OC(F)(F)F)[CH]C1 + [H] | 4.751 |
| C-O | C[C]1CC1 + [O]C(F)(F)F | 4.584 |
| C-H | [CH2]C1(OC(F)(F)F)CC1 + [H] | 4.348 |
| C-C | [CH3] + FC(F)(F)O[C]1CC1 | 4.269 |
| C-O | CC1([O])CC1 + F[C](F)F | 3.947 |

### CC1(P(CF)CC(F)(F)F)CCC(N)N(CCO)C1

| bond | radicals formed | enthalpy of homolysis (eV) |
| --- | --- | --- |
| C-F | CC1(P(CF)C[C](F)F)CCC(N)N(CCO)C1 + [F] | 5.525 |
| C-F | [CH2]P(CC(F)(F)F)C1(C)CCC(N)N(CCO)C1 + [F] | 4.528 |
| O-H | CC1(P(CF)CC(F)(F)F)CCC(N)N(CC[O])C1 + [H] | 4.467 |
| N-H | CC1(P(CF)CC(F)(F)F)CCC([NH])N(CCO)C1 + [H] | 4.416 |
| C-H | CC1(P(CF)CC(F)(F)F)C[CH]C(N)N(CCO)C1 + [H] | 4.405 |
| C-H | [CH2]C1(P(CF)CC(F)(F)F)CCC(N)N(CCO)C1 + [H] | 4.368 |
| C-H | CC1(P([CH]C(F)(F)F)CF)CCC(N)N(CCO)C1 + [H] | 4.260 |
| C-H | CC1(P(CF)CC(F)(F)F)[CH]CC(N)N(CCO)C1 + [H] | 4.220 |
| C-H | CC1(P([CH]F)CC(F)(F)F)CCC(N)N(CCO)C1 + [H] | 4.118 |
| C-O | [CH2]CN1CC(C)(P(CF)CC(F)(F)F)CCC1N + [OH] | 4.097 |
| C-C | [CH2]P(CF)C1(C)CCC(N)N(CCO)C1 + F[C](F)F | 4.069 |
| C-H | CC1(P(CF)CC(F)(F)F)CC[C](N)N(CCO)C1 + [H] | 4.064 |
| C-H | CC1(P(CF)CC(F)(F)F)CCC(N)N([CH]CO)C1 + [H] | 4.061 |
| C-H | CC1(P(CF)CC(F)(F)F)CCC(N)N(C[CH]O)C1 + [H] | 4.060 |
| C-H | CC1(P(CF)CC(F)(F)F)[CH]N(CCO)C(N)CC1 + [H] | 3.927 |
| C-N | CC1(P(CF)CC(F)(F)F)CCC(N)[N]C1 + [CH2]CO | 3.601 |
| C-C | [CH3] + NC1CC[C](P(CF)CC(F)(F)F)CN1CCO | 3.590 |
| C-N | CC1(P(CF)CC(F)(F)F)CC[CH]N(CCO)C1 + [NH2] | 3.576 |
| C-C | [CH2]N1CC(C)(P(CF)CC(F)(F)F)CCC1N + [CH2]O | 3.489 |
| C-P | CC1([P]CF)CCC(N)N(CCO)C1 + [CH2]C(F)(F)F | 3.254 |
| C-P | CC1([P]CC(F)(F)F)CCC(N)N(CCO)C1 + [CH2]F | 3.071 |
| C-P | C[C]1CCC(N)N(CCO)C1 + FC[P]CC(F)(F)F | 3.019 |

### CC1(S(C)(=O)=O)CCC1OC(=O)OB(O)O

| bond | radicals formed | enthalpy of homolysis (eV) |
| --- | --- | --- |
| B-O | CC1(S(C)(=O)=O)CCC1OC(=O)O[B]O + [OH] | 6.646 |
| B-O | CC1(S(C)(=O)=O)CCC1OC([O])=O + O[B]O | 5.990 |
| O-H | CC1(S(C)(=O)=O)CCC1OC(=O)OB([O])O + [H] | 5.318 |
| C-O | CC1(S(C)(=O)=O)CCC1O[C]=O + [O]B(O)O | 4.862 |
| C-H | [CH2]S(=O)(=O)C1(C)CCC1OC(=O)OB(O)O + [H] | 4.528 |
| C-O | CC1(S(C)(=O)=O)CCC1[O] + O=[C]OB(O)O | 4.414 |
| C-H | CC1(S(C)(=O)=O)C[CH]C1OC(=O)OB(O)O + [H] | 4.399 |
| C-H | [CH2]C1(S(C)(=O)=O)CCC1OC(=O)OB(O)O + [H] | 4.380 |
| C-H | CC1(S(C)(=O)=O)[CH]CC1OC(=O)OB(O)O + [H] | 4.360 |
| C-H | CC1(S(C)(=O)=O)CC[C]1OC(=O)OB(O)O + [H] | 4.347 |
| C-C | [CH3] + CS(=O)(=O)[C]1CCC1OC(=O)OB(O)O | 4.063 |
| C-O | CC1(S(C)(=O)=O)[CH]CC1 + [O]C(=O)OB(O)O | 4.061 |
| C-S | C[C]1CCC1OC(=O)OB(O)O + C[S](=O)=O | 3.130 |
| C-S | CC1([S](=O)=O)CCC1OC(=O)OB(O)O + [CH3] | 3.120 |